One bond to hydrogen stretched or pressed: calculated positions (Å) and forces (eV/Å, ±0.009); atoms in the order of the SMILES, hydrogens last

| molecule | bond | relaxed length (Å) | length (Å) | force on H, away from its neighbour (eV/Å) | energy above the relaxed shape (eV) |
| --- | --- | --- | --- | --- | --- |
| C[S@@](=O)C[C@@H](Br)B(O)O | C4–H13 | 1.090 | 1.002 | 3.747 | 0.151 |
| C=CO[C@@H](/C=C\COC)c1ccc(Cl)cc1 | C7–H24 | 1.098 | 1.318 | -3.606 | 0.491 |
| N#Cc1ccc(-c2ccc(CF)cc2)cc1 | C13–H23 | 1.079 | 0.993 | 3.897 | 0.153 |
| COC/N=C(\C[Si](C)(C)C)OC | C1–H15 | 1.086 | 1.303 | -4.016 | 0.534 |

C[S@@](=O)C[C@@H](Br)B(O)O:

17
positions, forces
C -0.762 -1.381 -1.974 -0.008 0.004 0.017
S -1.637 -0.713 -0.559 0.020 -0.033 -0.065
O -1.317 -1.619 0.584 0.003 -0.007 0.022
C -0.654 0.798 -0.348 1.902 -2.043 -2.251
C 0.753 0.536 0.195 0.030 -0.040 -0.032
Br 1.983 1.832 -0.619 0.008 0.008 0.003
B 0.834 0.568 1.802 0.017 0.026 -0.013
O 1.630 1.430 2.480 0.005 -0.009 -0.012
O 0.065 -0.279 2.507 -0.017 -0.008 0.012
H -1.214 -2.347 -2.178 -0.002 -0.008 -0.001
H -0.902 -0.715 -2.824 -0.004 0.003 -0.008
H 0.293 -1.508 -1.743 -0.004 0.004 0.001
H -1.187 1.379 0.271 -1.981 2.163 2.332
H -0.641 1.273 -1.329 0.032 -0.056 -0.027
H 1.125 -0.423 -0.163 0.006 0.008 0.009
H 2.141 1.993 1.894 -0.006 -0.003 0.009
H -0.465 -0.875 1.949 0.001 -0.007 0.004

C=CO[C@@H](/C=C\COC)c1ccc(Cl)cc1:

31
positions, forces
C -1.740 1.622 2.275 -0.004 0.039 -0.064
C -1.828 2.259 1.106 0.005 -0.028 0.027
O -1.276 1.915 -0.084 -0.012 0.003 0.019
C -0.531 0.698 -0.111 -0.004 -0.007 -0.012
C -1.489 -0.462 -0.177 0.073 0.050 0.019
C -1.500 -1.596 0.524 0.072 -0.240 -0.002
C -0.606 -2.069 1.621 1.112 -2.577 -0.676
O 0.519 -1.243 1.810 -0.260 -0.381 -0.083
C 1.312 -1.700 2.885 0.032 0.033 0.084
C 0.334 0.716 -1.348 0.014 0.014 -0.028
C 1.413 -0.164 -1.421 -0.015 -0.002 -0.004
C 2.214 -0.214 -2.553 0.016 -0.022 0.002
C 1.925 0.625 -3.621 0.005 0.015 -0.008
Cl 2.919 0.571 -5.040 0.001 -0.004 0.001
C 0.857 1.509 -3.569 -0.015 -0.008 0.008
C 0.062 1.550 -2.428 0.010 -0.006 0.010
H -2.235 2.060 3.126 -0.009 0.005 0.016
H -1.200 0.699 2.413 0.010 -0.015 0.004
H -2.384 3.180 1.001 0.007 -0.004 0.004
H 0.105 0.640 0.768 -0.007 0.001 -0.004
H -2.254 -0.331 -0.935 -0.022 -0.003 0.007
H -2.285 -2.309 0.293 0.004 0.012 0.019
H -1.187 -2.122 2.553 0.119 -0.238 -0.054
H -0.215 -3.299 1.352 -1.099 3.348 0.767
H 2.161 -1.028 2.969 -0.012 0.011 -0.009
H 1.670 -2.717 2.703 -0.030 0.005 -0.034
H 0.746 -1.686 3.821 0.016 -0.011 -0.021
H 1.621 -0.816 -0.582 0.008 -0.011 0.011
H 3.053 -0.892 -2.613 -0.011 0.012 0.003
H 0.652 2.154 -4.410 0.005 0.005 -0.002
H -0.764 2.242 -2.373 -0.008 0.004 0.000

N#Cc1ccc(-c2ccc(CF)cc2)cc1:

26
positions, forces
N -1.601 -6.308 -0.509 -0.016 -0.053 -0.007
C -1.320 -5.188 -0.421 0.012 0.057 0.005
C -0.968 -3.803 -0.310 -0.020 0.005 -0.017
C 0.252 -3.437 0.260 0.047 -0.012 0.023
C 0.589 -2.097 0.365 -0.024 -0.017 -0.015
C -0.278 -1.100 -0.093 -0.010 0.019 0.001
C 0.086 0.327 0.023 -0.003 -0.003 0.003
C 1.402 0.747 -0.194 -0.024 0.025 0.012
C 1.743 2.086 -0.081 0.025 0.003 -0.009
C 0.781 3.038 0.251 0.005 -0.064 -0.013
C 1.181 4.482 0.348 0.001 -0.008 0.022
F 0.137 5.257 0.818 -0.005 -0.026 -0.012
C -0.530 2.629 0.470 2.641 -2.511 -0.942
C -0.871 1.286 0.357 0.093 -0.028 -0.029
C -1.497 -1.481 -0.662 0.012 -0.036 0.005
C -1.844 -2.819 -0.773 -0.018 -0.004 0.001
H 0.923 -4.202 0.624 -0.015 0.013 -0.007
H 1.524 -1.818 0.829 0.016 0.003 0.007
H 2.157 0.025 -0.473 0.009 -0.011 -0.002
H 2.767 2.393 -0.258 0.005 -0.003 -0.003
H 1.464 4.872 -0.631 -0.004 0.005 0.000
H 2.020 4.606 1.033 -0.006 -0.001 -0.009
H -1.218 3.301 0.719 -2.706 2.629 0.975
H -1.888 0.978 0.554 -0.028 -0.002 0.007
H -2.169 -0.725 -1.042 -0.005 0.014 -0.004
H -2.784 -3.107 -1.222 0.017 0.006 0.007

COC/N=C(\C[Si](C)(C)C)OC:

31
positions, forces
C -2.826 -0.720 -1.444 -1.346 -2.535 1.827
O -1.523 -1.168 -1.763 -0.203 -0.127 0.159
C -0.825 -0.234 -2.555 -0.048 0.086 -0.035
N -0.495 0.985 -1.847 -0.023 0.014 -0.018
C 0.441 0.930 -0.987 0.038 -0.001 0.038
C 1.259 -0.228 -0.530 0.000 0.017 0.018
Si 0.930 -0.719 1.272 0.004 -0.021 0.006
C 1.792 0.470 2.421 0.012 0.016 0.012
C -0.903 -0.724 1.602 0.008 -0.012 0.012
C 1.634 -2.435 1.495 -0.014 -0.002 -0.020
O 0.792 2.045 -0.310 -0.018 -0.001 -0.014
C 0.078 3.232 -0.651 -0.019 -0.003 0.028
H -2.798 0.200 -0.857 -0.066 -0.161 0.128
H -3.406 -0.543 -2.354 -0.088 -0.164 0.068
H -3.395 -1.662 -0.747 1.729 2.918 -2.150
H 0.065 -0.753 -2.912 0.015 -0.025 -0.006
H -1.438 0.045 -3.416 0.007 -0.002 0.004
H 1.078 -1.099 -1.156 -0.002 -0.012 -0.011
H 2.315 0.041 -0.600 0.007 0.001 -0.008
H 1.647 0.173 3.461 -0.001 0.000 -0.006
H 2.866 0.497 2.229 -0.010 -0.003 -0.002
H 1.406 1.481 2.296 0.003 -0.007 -0.003
H -1.408 -1.436 0.950 -0.007 0.003 -0.005
H -1.106 -0.999 2.638 0.002 0.004 -0.006
H -1.339 0.261 1.426 -0.006 0.012 -0.006
H 2.705 -2.453 1.288 -0.004 -0.002 0.000
H 1.149 -3.147 0.826 0.007 0.010 0.010
H 1.488 -2.785 2.518 0.003 -0.001 0.007
H 0.490 4.007 -0.013 -0.002 -0.002 -0.008
H -0.987 3.106 -0.466 0.020 -0.001 -0.001
H 0.220 3.476 -1.700 0.003 0.002 -0.017